A relaxed molecule, calculated positions (Å). Atoms in the order of the SMILES, hydrogens last

C#CCC(=O)C(=O)c1ccc(C)cc1

atom x y z
C1 -2.475 3.281 -0.566
C2 -2.975 2.227 -0.865
C3 -3.523 0.912 -1.187
C4 -2.598 -0.169 -0.660
O5 -2.939 -0.997 0.148
C6 -1.207 -0.209 -1.307
O7 -1.176 -0.077 -2.515
C8 -0.008 -0.451 -0.482
C9 1.221 -0.601 -1.134
C10 2.379 -0.788 -0.402
C11 2.344 -0.828 0.997
C12 3.604 -1.054 1.782
C13 1.118 -0.670 1.637
C14 -0.053 -0.485 0.912
H15 -2.049 4.221 -0.315
H16 -4.503 0.770 -0.737
H17 -3.597 0.802 -2.270
H18 1.242 -0.561 -2.214
H19 3.325 -0.903 -0.913
H20 3.480 -0.752 2.819
H21 3.876 -2.110 1.769
H22 4.435 -0.495 1.355
H23 1.076 -0.690 2.718
H24 -0.993 -0.374 1.430

Bonds of each atom but hydrogen, with their lengths:
C1: C2 1.204, H15 1.062
C2: C1 1.204, C3 1.461
C3: C2 1.461, C4 1.517, H16 1.088, H17 1.091
C4: C3 1.517, O5 1.206, C6 1.535
O5: C4 1.206
C6: C4 1.535, O7 1.216, C8 1.475
O7: C6 1.216
C8: C6 1.475, C9 1.399, C14 1.395
C9: C8 1.399, C10 1.383, H18 1.081
C10: C9 1.383, C11 1.400, H19 1.081
C11: C10 1.400, C12 1.502, C13 1.392
C12: C11 1.502, H20 1.087, H21 1.091, H22 1.089
C13: C11 1.392, C14 1.390, H23 1.082
C14: C8 1.395, C13 1.390, H24 1.079

Double bonds: C4=O5, C6=O7
Triple bond: C1#C2
Aromatic bonds: C8:C9, C8:C14, C9:C10, C10:C11, C11:C13, C13:C14